## Bond strengths (calculated, isolated molecules, 298.15 K, some bonds left out, from a machine-learned potential, ±0.02 eV)

### CC(=O)OOC(=O)CC=O

bond: radicals formed, bond dissociation enthalpy (eV)
- C-H: [CH2]C(=O)OOC(=O)CC=O + [H], 4.319
- C-H: CC(=O)OOC(=O)[CH]C=O + [H], 3.983
- C-H: CC(=O)OOC(=O)C[C]=O + [H], 3.930
- C-O: C[C]=O + [O]OC(=O)CC=O, 3.749
- C-O: CC(=O)O[O] + O=[C]CC=O, 3.700
- C-C: [CH2]C(=O)OOC(C)=O + [CH]=O, 3.379
- O-O: CC([O])=O + [O]C(=O)CC=O, 1.572

### C=C(C)C(O)(O)COC

- C-H: [CH]=C(C)C(O)(O)COC + [H], 4.884
- O-H: C=C(C)C([O])(O)COC + [H], 4.609
- C-C: C=[C]C(O)(O)COC + [CH3], 4.415
- C-H: [CH2]OCC(O)(O)C(=C)C + [H], 4.238
- C-H: C=C(C)C(O)(O)[CH]OC + [H], 4.222
- C-C: C=[C]C + COC[C](O)O, 4.154
- C-H: [CH2]C(=C)C(O)(O)COC + [H], 3.837
- C-O: [CH2]C(O)(O)C(=C)C + C[O], 3.793
- C-O: C=C(C)[C](O)COC + [OH], 3.728
- C-O: C=C(C)C(O)(O)C[O] + [CH3], 3.619
- C-C: C=C(C)[C](O)O + [CH2]OC, 3.172

### CSCNC(=O)CC(F)(F)F

- C-F: CSCNC(=O)C[C](F)F + [F], 5.488
- N-H: CSC[N]C(=O)CC(F)(F)F + [H], 4.690
- C-H: CSCNC(=O)[CH]C(F)(F)F + [H], 4.357
- C-N: CSC[NH] + O=[C]CC(F)(F)F, 4.271
- C-C: [CH2]C(=O)NCSC + F[C](F)F, 4.122
- C-H: [CH2]SCNC(=O)CC(F)(F)F + [H], 4.114
- C-H: CS[CH]NC(=O)CC(F)(F)F + [H], 3.990
- C-N: [CH2]SC + [NH]C(=O)CC(F)(F)F, 3.947
- C-C: CSCN[C]=O + [CH2]C(F)(F)F, 3.833
- C-S: [CH3] + O=C(CC(F)(F)F)NC[S], 3.279
- C-S: C[S] + [CH2]NC(=O)CC(F)(F)F, 2.943

### O=[N+]([O-])CCCP(=O)(O)O

- O-P: O=[N+]([O-])CCC[P](=O)O + [OH], 5.298
- O-H: [O]P(=O)(O)CCC[N+](=O)[O-] + [H], 5.041
- C-H: O=[N+]([O-])C[CH]CP(=O)(O)O + [H], 4.299
- C-H: O=[N+]([O-])CC[CH]P(=O)(O)O + [H], 4.247
- C-H: O=[N+]([O-])[CH]CCP(=O)(O)O + [H], 4.193
- C-P: [CH2]CC[N+](=O)[O-] + O=[P](O)O, 4.043
- C-C: [CH2]C[N+](=O)[O-] + [CH2]P(=O)(O)O, 3.992
- C-C: [CH2][N+](=O)[O-] + [CH2]CP(=O)(O)O, 3.947
- C-N: O=[N+][O-] + [CH2]CCP(=O)(O)O, 2.739

### NCNC(=O)C(CS)Cc1ccccc1

- C-H: NCNC(=O)C(CS)Cc1cc[c]cc1 + [H], 4.899
- C-H: NCNC(=O)C(CS)Cc1[c]cccc1 + [H], 4.883
- C-H: NCNC(=O)C(CS)Cc1c[c]ccc1 + [H], 4.878
- N-H: NC[N]C(=O)C(CS)Cc1ccccc1 + [H], 4.733
- C-C: [CH2]C(CS)C(=O)NCN + [c]1ccccc1, 4.585
- N-H: [NH]CNC(=O)C(CS)Cc1ccccc1 + [H], 4.384
- C-N: [NH]CN + O=[C]C(CS)Cc1ccccc1, 4.264
- C-N: [CH2]N + [NH]C(=O)C(CS)Cc1ccccc1, 4.059
- C-H: NCNC(=O)C([CH]S)Cc1ccccc1 + [H], 4.013
- C-H: NCNC(=O)[C](CS)Cc1ccccc1 + [H], 4.003
- C-H: NCNC(=O)C([CH]c1ccccc1)CS + [H], 4.002
- C-H: N[CH]NC(=O)C(CS)Cc1ccccc1 + [H], 3.990
- S-H: NCNC(=O)C(C[S])Cc1ccccc1 + [H], 3.806
- C-C: NCN[C]=O + SC[CH]Cc1ccccc1, 3.780
- C-N: [NH2] + [CH2]NC(=O)C(CS)Cc1ccccc1, 3.606
- C-C: NCNC(=O)[CH]Cc1ccccc1 + [CH2]S, 3.414
- C-S: [CH2]C(Cc1ccccc1)C(=O)NCN + [SH], 3.250
- C-C: NCNC(=O)[CH]CS + [CH2]c1ccccc1, 3.162

### NC(C(=O)O)C(=O)O

- O-H: NC(C([O])=O)C(=O)O + [H], 4.936
- C-O: NC([C]=O)C(=O)O + [OH], 4.866
- N-H: [NH]C(C(=O)O)C(=O)O + [H], 4.460
- C-N: [NH2] + O=C(O)[CH]C(=O)O, 3.569
- C-H: N[C](C(=O)O)C(=O)O + [H], 3.182
- C-C: N[CH]C(=O)O + O=[C]O, 3.164

### CCc1nc(NC(C)=O)co1

- C-H: CCc1nc(NC(C)=O)[c]o1 + [H], 5.352
- C-N: CCc1n[c]co1 + CC([NH])=O, 5.150
- C-C: [CH2]C + CC(=O)Nc1co[c]n1, 4.888
- C-H: [CH2]Cc1nc(NC(C)=O)co1 + [H], 4.418
- C-H: [CH2]C(=O)Nc1coc(CC)n1 + [H], 4.240
- N-H: CCc1nc([N]C(C)=O)co1 + [H], 4.183
- C-C: CCc1nc(N[C]=O)co1 + [CH3], 3.900
- C-H: C[CH]c1nc(NC(C)=O)co1 + [H], 3.731
- C-N: CCc1nc([NH])co1 + C[C]=O, 3.568
- C-C: [CH3] + [CH2]c1nc(NC(C)=O)co1, 3.342

### COC(=O)c1nccc(C)n1

- C-H: COC(=O)c1nc[c]c(C)n1 + [H], 4.950
- C-H: COC(=O)c1n[c]cc(C)n1 + [H], 4.627
- C-C: COC(=O)c1n[c]ccn1 + [CH3], 4.357
- C-H: [CH2]OC(=O)c1nccc(C)n1 + [H], 4.290
- C-O: C[O] + Cc1ccnc([C]=O)n1, 4.264
- C-H: [CH2]c1ccnc(C(=O)OC)n1 + [H], 4.002